**Computed conformers (gas phase, atoms numbered as in the SMILES, hydrogens last, ±0.4 kJ/mol)**

C1CC[C@@]23CCC[C@H]2NC[C@H]3C1:

conformer: shape | relative energy (kJ/mol)
1: C5 on C4 axial; C8 on C4 equatorial; C10 on C11 axial | 0.00
2: differs in other angles | 18.26
3: differs in other angles | 25.37

O=C(Br)CC(=O)B(O)O:

1: O1-C2-C4-C5 -3°; C2-C4-C5-O6 115°; C4-C5-B7-O8 -10°; C5-B7-O8-H12 -180°; C5-B7-O9-H13 0° | 0.00
2: O1-C2-C4-C5 64°; C2-C4-C5-O6 124°; C4-C5-B7-O8 -168°; C5-B7-O8-H12 -2°; C5-B7-O9-H13 11°; hydrogen bond O8-H···O6 2.26 Å; hydrogen bond O9-H···O1 1.94 Å | 9.39
3: O1-C2-C4-C5 3°; C2-C4-C5-O6 131°; C4-C5-B7-O8 146°; C5-B7-O8-H12 180°; C5-B7-O9-H13 -180° | 25.21
4: O1-C2-C4-C5 137°; C2-C4-C5-O6 145°; C4-C5-B7-O8 160°; C5-B7-O8-H12 179°; C5-B7-O9-H13 179° | 26.74

O=[N+]([O-])[P@@H]Cc1cccs1:

1: O1-N2-P4-C5 46°; N2-P4-C5-C6 59°; P4-C5-C6-C7 -91° | 0.00
2: O1-N2-P4-C5 35°; N2-P4-C5-C6 163°; P4-C5-C6-C7 92° | 2.75
3: O1-N2-P4-C5 41°; N2-P4-C5-C6 66°; P4-C5-C6-C7 96° | 2.90
4: O1-N2-P4-C5 19°; N2-P4-C5-C6 -91°; P4-C5-C6-C7 91° | 4.94
5: O1-N2-P4-C5 -162°; N2-P4-C5-C6 -95°; P4-C5-C6-C7 -103° | 5.81

CC(=O)C[C@@H](O)C(=O)CC(C)(C)C:

1: C1-C2-C4-C5 -155°; C2-C4-C5-O6 -67°; C4-C5-O6-H20 55°; C4-C5-C7-O8 22°; C5-C7-C9-C10 -172°; hydrogen bond O6-H···O3 2.02 Å | 0.00
2: C1-C2-C4-C5 113°; C2-C4-C5-O6 -62°; C4-C5-O6-H20 132°; C4-C5-C7-O8 -128°; C5-C7-C9-C10 167°; hydrogen bond O6-H···O8 1.94 Å | 0.53
3: C1-C2-C4-C5 112°; C2-C4-C5-O6 -65°; C4-C5-O6-H20 127°; C4-C5-C7-O8 -122°; C5-C7-C9-C10 113°; hydrogen bond O6-H···O8 1.93 Å | 1.42
4: C1-C2-C4-C5 169°; C2-C4-C5-O6 63°; C4-C5-O6-H20 -61°; C4-C5-C7-O8 45°; C5-C7-C9-C10 -95°; hydrogen bond O6-H···O3 2.06 Å | 3.25